A relaxed molecule, calculated positions (Å). Atoms in no particular order

atom  x (Å)   y (Å)   z (Å)
H1    1.939   2.835   0.904
C2    -0.034  -1.166  1.289
H3    -1.063  1.440   1.442
H4    2.056   -1.159  -0.498
C5    -0.879  1.725   0.407
H6    -2.210  -0.588  -0.233
H7    0.912   -2.434  -0.938
C8    -0.031  -0.656  -0.152
H9    -0.845  -0.730  1.870
H10   -1.492  -2.057  -0.884
C11   1.080   -1.357  -0.935
C12   0.204   0.864   -0.213
H13   1.095   -1.015  -1.971
H14   0.907   -0.944  1.789
H15   0.335   1.141   -1.264
C16   -1.372  -0.976  -0.809
O17   1.457   1.080   0.443
H18   -0.571  2.768   0.382
H19   -0.171  -2.249  1.290
H20   -1.810  1.642   -0.149
H21   -1.426  -0.562  -1.818
O22   1.917   2.399   0.046

Bonds of each atom but hydrogen, with their lengths:
C2: C8 1.529, H9 1.089, H14 1.088, H19 1.092
C5: H3 1.089, C12 1.516, H18 1.088, H20 1.088
C8: C2 1.529, C11 1.529, C12 1.539, C16 1.527
C11: H4 1.088, H7 1.090, C8 1.529, H13 1.091
C12: C5 1.516, C8 1.539, H15 1.095, O17 1.431
C16: H6 1.088, C8 1.527, H10 1.090, H21 1.092
O17: C12 1.431, O22 1.452
O22: H1 0.963, O17 1.452

SMILES: C[C@@H](OO)C(C)(C)C

Atoms in the order of the SMILES: C5, C12, O17, O22, C8, C2, C11, C16